## Geometry and vibrations, calculated (gas phase, Å, at the energy minimum)

### O=C(O)[C@H](Cc1ccccc1)OC(F)(F)F, C10H9F3O3

25
O=C(O)[C@H](Cc1ccccc1)OC(F)(F)F C10H9F3O3
F 2.36 -2.61 -0.93
O -0.62 -1.63 3.31
C -0.60 0.62 -1.73
O 0.63 -1.70 -0.01
H -1.74 0.12 1.40
C -0.78 0.84 -0.37
C 1.96 -1.88 0.10
C -0.18 1.65 -2.57
C -0.43 -1.99 2.18
C -1.19 -0.27 0.55
F 2.63 -0.73 0.09
C 0.06 2.92 -2.05
H -0.95 -3.74 2.49
F 2.30 -2.51 1.23
H -0.05 1.46 -3.63
O -0.64 -3.23 1.73
H -1.83 -0.99 0.03
H -0.78 -0.37 -2.14
H -0.67 2.30 1.20
C -0.12 3.15 -0.69
C -0.53 2.12 0.14
H 0.38 3.72 -2.70
H 0.06 4.13 -0.28
C 0.02 -1.03 1.09
H 0.72 -0.33 1.55

Harmonic vibrations (cm^-1): 24, 28, 43, 53, 65, 91, 142, 183, 222, 260, 328, 368, 401, 411, 452, 498, 517, 560, 600, 623, 629, 637, 668, 692, 711, 743, 772, 831, 852, 860, 918, 940, 959, 989, 1008, 1020, 1050, 1054, 1109, 1123, 1174, 1194, 1201, 1202, 1222, 1235, 1273, 1296, 1321, 1336, 1365, 1376, 1397, 1417, 1486, 1490, 1535, 1635, 1656, 1820, 3057, 3096, 3116, 3169, 3181, 3190, 3199, 3210, 3765
Zero-point energy: 4.962 eV
Entropy at 298.15 K (vibrations below 60 cm^-1 counted as 60): 507.0 J/(mol K)
Rotational constants (GHz): 0.787, 0.370, 0.295

### [SiH3]c1cc(C2CC2)no1, C6H9NOSi

18
[SiH3]c1cc(C2CC2)no1 C6H9NOSi
H -3.05 0.11 -2.02
N -0.43 -1.50 1.15
C 0.47 0.37 0.28
H -1.29 -1.28 -3.17
C -0.47 -0.69 0.13
H 1.88 1.46 3.73
O 0.54 -0.99 2.02
H -2.00 -1.83 -0.85
H 0.01 -0.18 -2.52
H -1.75 1.20 -1.37
C 1.07 0.13 1.47
C -1.40 -0.95 -0.98
C -0.98 -0.61 -2.39
H 3.56 0.14 2.61
H 2.77 2.20 1.61
H 0.67 1.18 -0.40
Si 2.40 1.03 2.42
C -2.02 0.22 -1.71

Harmonic vibrations (cm^-1): 66, 85, 111, 114, 211, 220, 395, 422, 440, 583, 637, 665, 700, 726, 792, 821, 839, 909, 927, 929, 933, 955, 969, 993, 1012, 1052, 1062, 1080, 1126, 1135, 1206, 1222, 1236, 1360, 1451, 1477, 1501, 1519, 1613, 2271, 2279, 2279, 3148, 3152, 3198, 3236, 3249, 3262
Zero-point energy: 3.693 eV
Entropy at 298.15 K (vibrations below 60 cm^-1 counted as 60): 399.0 J/(mol K)
Rotational constants (GHz): 3.734, 0.721, 0.639

### CC(=O)COCC1CCC1, C8H14O2

24
CC(=O)COCC1CCC1 C8H14O2
C -1.04 -1.20 1.65
H -0.64 -1.85 -1.20
H 2.54 0.82 0.45
C 1.26 -0.24 -1.87
C -0.81 -0.80 -0.94
H 0.04 -1.07 1.65
O 0.43 -0.15 -0.74
C 2.64 1.43 -0.45
C -1.74 -0.01 2.35
H -2.73 -0.29 2.72
H 1.81 2.14 -0.43
H 3.59 1.95 -0.46
H -2.74 1.24 0.74
H 1.53 -1.27 -2.10
C 2.54 0.55 -1.66
C -1.84 0.69 0.97
H -0.97 1.32 0.79
H -1.29 -2.20 1.97
H -1.33 -0.33 -1.79
O 3.42 0.47 -2.49
H 0.76 0.18 -2.75
H -2.60 -1.17 0.13
C -1.64 -0.69 0.31
H -1.20 0.50 3.14

Harmonic vibrations (cm^-1): 21, 56, 69, 92, 141, 147, 159, 246, 313, 319, 451, 482, 520, 583, 662, 764, 778, 812, 880, 908, 908, 941, 960, 977, 997, 1028, 1097, 1127, 1130, 1159, 1184, 1208, 1251, 1255, 1258, 1261, 1269, 1274, 1277, 1319, 1368, 1391, 1398, 1435, 1466, 1475, 1484, 1488, 1492, 1515, 1522, 1779, 2973, 2990, 3010, 3037, 3051, 3058, 3066, 3068, 3072, 3117, 3122, 3127, 3138, 3169
Zero-point energy: 5.709 eV
Entropy at 298.15 K (vibrations below 60 cm^-1 counted as 60): 441.0 J/(mol K)
Rotational constants (GHz): 3.001, 0.600, 0.549

### CN(C)/C=N/CCl, C4H9ClN2

16
CN(C)/C=N/CCl C4H9ClN2
H 0.71 3.32 -0.70
C 0.74 2.58 0.09
H -0.76 -2.64 0.95
H -1.42 -1.17 1.67
N 0.60 1.27 -0.44
H -0.48 0.75 1.27
H -2.07 -1.77 0.14
Cl 2.36 2.80 0.87
C -0.03 0.45 0.32
H -0.41 -1.24 -2.01
C -1.16 -1.65 0.73
H 0.53 -2.44 -1.11
C 0.32 -1.38 -1.22
H 0.01 2.83 0.87
H 1.23 -0.84 -1.49
N -0.17 -0.86 0.04

Harmonic vibrations (cm^-1): 45, 88, 100, 141, 214, 225, 339, 362, 415, 460, 611, 707, 894, 988, 1001, 1090, 1103, 1134, 1150, 1177, 1233, 1307, 1319, 1402, 1447, 1456, 1474, 1489, 1497, 1512, 1518, 1546, 1701, 3012, 3022, 3030, 3046, 3086, 3101, 3136, 3151, 3165
Zero-point energy: 3.651 eV
Entropy at 298.15 K (vibrations below 60 cm^-1 counted as 60): 389.0 J/(mol K)
Rotational constants (GHz): 5.528, 0.868, 0.834